Conformers (computed, isolated molecules, atoms numbered as in the SMILES, hydrogens last, ±0.4 kJ/mol)

NN[C@]1(NC(=O)Nc2ncncc2O)CSC[C@H]2CCCCC[C@@H]21

conformer	shape	ΔE (kJ/mol)
1	H25-N1-N2-C3 -156°; N1-N2-C3-N4 -57°; N2-C3-N4-C5 -63°; C3-N4-C5-O6 7°; N4-C5-N7-C8 172°; hydrogen bond O14-H···O6 1.64 Å	0.0
2	H25-N1-N2-C3 -94°; N1-N2-C3-N4 169°; N2-C3-N4-C5 -60°; C3-N4-C5-O6 5°; N4-C5-N7-C8 172°; hydrogen bond N2-H···O6 2.11 Å; hydrogen bond O14-H···O6 1.64 Å	8.2
3	H25-N1-N2-C3 125°; N1-N2-C3-N4 45°; N2-C3-N4-C5 175°; C3-N4-C5-O6 -15°; N4-C5-N7-C8 167°; hydrogen bond O14-H···O6 1.64 Å	9.4
4	H25-N1-N2-C3 -85°; N1-N2-C3-N4 -38°; N2-C3-N4-C5 -58°; C3-N4-C5-O6 12°; N4-C5-N7-C8 -166°; hydrogen bond O14-H···O6 1.64 Å	15.7
5	H25-N1-N2-C3 105°; N1-N2-C3-N4 75°; N2-C3-N4-C5 -77°; C3-N4-C5-O6 -161°; N4-C5-N7-C8 169°; hydrogen bond O14-H···O6 1.63 Å	16.1

NN[C@]1(NC(=O)Nc2ncncc2O)CSC[C@@H]2CCCCC[C@H]21

conformer	shape	ΔE (kJ/mol)
1	H25-N1-N2-C3 80°; N1-N2-C3-N4 -79°; N2-C3-N4-C5 -174°; C3-N4-C5-O6 -7°; N4-C5-N7-C8 -2°; hydrogen bond N4-H···N9 1.93 Å	0.0
2	H25-N1-N2-C3 -90°; N1-N2-C3-N4 170°; N2-C3-N4-C5 179°; C3-N4-C5-O6 -4°; N4-C5-N7-C8 -2°; hydrogen bond N4-H···N9 1.94 Å	9.5
3	H25-N1-N2-C3 -85°; N1-N2-C3-N4 -67°; N2-C3-N4-C5 168°; C3-N4-C5-O6 -153°; N4-C5-N7-C8 -176°; hydrogen bond O14-H···O6 1.62 Å	11.3
4	H25-N1-N2-C3 70°; N1-N2-C3-N4 -105°; N2-C3-N4-C5 61°; C3-N4-C5-O6 15°; N4-C5-N7-C8 170°; hydrogen bond N1-H···O6 2.13 Å; hydrogen bond O14-H···O6 1.65 Å	15.5
5	H25-N1-N2-C3 -34°; N1-N2-C3-N4 -172°; N2-C3-N4-C5 -121°; C3-N4-C5-O6 -7°; N4-C5-N7-C8 -170°; hydrogen bond O14-H···O6 1.64 Å	17.4

C#CCC[C@H](O)OC

conformer	shape	ΔE (kJ/mol)
1	C2-C3-C4-C5 -64°; C3-C4-C5-O6 73°; C4-C5-O6-H15 -48°; C4-C5-O7-C8 -172°	0.0
2	C2-C3-C4-C5 62°; C3-C4-C5-O6 -176°; C4-C5-O6-H15 -56°; C4-C5-O7-C8 -168°	1.9
3	C2-C3-C4-C5 177°; C3-C4-C5-O6 -176°; C4-C5-O6-H15 -55°; C4-C5-O7-C8 -170°	3.8
4	C2-C3-C4-C5 -180°; C3-C4-C5-O6 -60°; C4-C5-O6-H15 -60°; C4-C5-O7-C8 -170°	5.1
5	C2-C3-C4-C5 -180°; C3-C4-C5-O6 66°; C4-C5-O6-H15 -61°; C4-C5-O7-C8 -168°	7.5

C=C[C@H](OC/C=C/CN)c1ccc([N+](=O)[O-])cc1

conformer	shape	ΔE (kJ/mol)
1	C1-C2-C3-O4 -2°; C2-C3-O4-C5 150°; C3-O4-C5-C6 68°; O4-C5-C6-C7 -119°; C6-C7-C8-N9 -120°	0.0
2	C1-C2-C3-O4 -1°; C2-C3-O4-C5 153°; C3-O4-C5-C6 64°; O4-C5-C6-C7 -122°; C6-C7-C8-N9 -4°	2.2
3	C1-C2-C3-O4 -126°; C2-C3-O4-C5 170°; C3-O4-C5-C6 -69°; O4-C5-C6-C7 121°; C6-C7-C8-N9 0°	2.9
4	C1-C2-C3-O4 -122°; C2-C3-O4-C5 72°; C3-O4-C5-C6 -175°; O4-C5-C6-C7 -120°; C6-C7-C8-N9 -6°	4.7
5	C1-C2-C3-O4 -1°; C2-C3-O4-C5 167°; C3-O4-C5-C6 176°; O4-C5-C6-C7 -4°; C6-C7-C8-N9 -126°	4.9

C=C[C@H](OC/C=C\CN)c1ccc([N+](=O)[O-])cc1

conformer	shape	ΔE (kJ/mol)
1	C1-C2-C3-O4 -124°; C2-C3-O4-C5 168°; C3-O4-C5-C6 -180°; O4-C5-C6-C7 -66°; C6-C7-C8-N9 89°	0.0
2	C1-C2-C3-O4 -124°; C2-C3-O4-C5 71°; C3-O4-C5-C6 70°; O4-C5-C6-C7 -121°; C6-C7-C8-N9 -123°	2.0
3	C1-C2-C3-O4 -122°; C2-C3-O4-C5 66°; C3-O4-C5-C6 179°; O4-C5-C6-C7 56°; C6-C7-C8-N9 -94°	3.1
4	C1-C2-C3-O4 -127°; C2-C3-O4-C5 167°; C3-O4-C5-C6 163°; O4-C5-C6-C7 -113°; C6-C7-C8-N9 112°	5.9
5	C1-C2-C3-O4 -126°; C2-C3-O4-C5 168°; C3-O4-C5-C6 177°; O4-C5-C6-C7 -111°; C6-C7-C8-N9 -120°	6.4

CC(=O)NC[C@H](O)COC(C)=O

conformer	shape	ΔE (kJ/mol)
1	C1-C2-N4-C5 -176°; C2-N4-C5-C6 95°; N4-C5-C6-O7 62°; C5-C6-O7-H20 -146°; C5-C6-C8-O9 -159°; hydrogen bond O7-H···O12 1.87 Å	0.0
2	C1-C2-N4-C5 178°; C2-N4-C5-C6 -128°; N4-C5-C6-O7 -53°; C5-C6-O7-H20 -166°; C5-C6-C8-O9 -146°; hydrogen bond O7-H···O12 1.89 Å	4.2
3	C1-C2-N4-C5 170°; C2-N4-C5-C6 -92°; N4-C5-C6-O7 -55°; C5-C6-O7-H20 -165°; C5-C6-C8-O9 -147°; hydrogen bond O7-H···O12 1.89 Å	4.7
4	C1-C2-N4-C5 171°; C2-N4-C5-C6 -84°; N4-C5-C6-O7 -63°; C5-C6-O7-H20 -178°; C5-C6-C8-O9 178°	7.5
5	C1-C2-N4-C5 178°; C2-N4-C5-C6 68°; N4-C5-C6-O7 -86°; C5-C6-O7-H20 41°; C5-C6-C8-O9 180°; hydrogen bond O7-H···O3 1.84 Å	9.0